Relaxed molecules: calculated positions (Å); atoms in the order of the SMILES, hydrogens last

# CS(=O)(=O)[C@H](B(O)O)c1ccccc1

C1: at (0.377, 1.847, -1.890)
S2: at (0.545, 0.108, -2.130)
O3: at (1.662, -0.127, -2.997)
O4: at (-0.754, -0.403, -2.511)
C5: at (0.944, -0.566, -0.531)
B6: at (0.840, -2.168, -0.584)
O7: at (-0.049, -2.840, -1.347)
O8: at (1.676, -2.830, 0.255)
C9: at (0.073, -0.005, 0.570)
C10: at (0.650, 0.776, 1.571)
C11: at (-0.129, 1.306, 2.593)
C12: at (-1.499, 1.065, 2.621)
C13: at (-2.080, 0.287, 1.627)
C14: at (-1.301, -0.251, 0.610)
H15: at (1.322, 2.243, -1.525)
H16: at (0.150, 2.251, -2.874)
H17: at (-0.433, 2.042, -1.194)
H18: at (1.984, -0.286, -0.359)
H19: at (-0.549, -2.254, -1.933)
H20: at (1.535, -3.779, 0.219)
H21: at (1.716, 0.962, 1.554)
H22: at (0.333, 1.905, 3.364)
H23: at (-2.106, 1.478, 3.413)
H24: at (-3.143, 0.091, 1.644)
H25: at (-1.763, -0.852, -0.163)

Bonds of each atom but hydrogen, with their lengths:
C1: S2 1.764, H15 1.088, H16 1.088, H17 1.086
S2: C1 1.764, O3 1.433, O4 1.447, C5 1.781
O3: S2 1.433
O4: S2 1.447
C5: S2 1.781, B6 1.606, C9 1.512, H18 1.091
B6: C5 1.606, O7 1.351, O8 1.357
O7: B6 1.351, H19 0.968
O8: B6 1.357, H20 0.960
C9: C5 1.512, C10 1.395, C14 1.396
C10: C9 1.395, C11 1.390, H21 1.082
C11: C10 1.390, C12 1.391, H22 1.080
C12: C11 1.391, C13 1.390, H23 1.080
C13: C12 1.390, C14 1.389, H24 1.081
C14: C9 1.396, C13 1.389, H25 1.083

Double bonds: S2=O3, S2=O4
Aromatic bonds: C9:C10, C9:C14, C10:C11, C11:C12, C12:C13, C13:C14

C5 [C@H]: H18, B6, C9 anticlockwise seen from S2

# CN(C)[C@H]1CC[C@@H](CN)C1=O

C1: at (1.751, -1.696, -0.588)
N2: at (0.579, -0.924, -0.982)
C3: at (0.224, -1.253, -2.354)
C4: at (0.826, 0.506, -0.783)
C5: at (-0.322, 1.383, -1.270)
C6: at (-1.441, 1.118, -0.256)
C7: at (-0.718, 1.035, 1.092)
C8: at (-1.299, -0.016, 2.048)
N9: at (-0.709, -0.077, 3.375)
C10: at (0.729, 0.725, 0.729)
O11: at (1.648, 0.654, 1.512)
H12: at (2.612, -1.487, -1.241)
H13: at (2.037, -1.460, 0.433)
H14: at (1.517, -2.757, -0.651)
H15: at (0.153, -2.335, -2.441)
H16: at (0.974, -0.897, -3.076)
H17: at (-0.743, -0.835, -2.620)
H18: at (1.806, 0.811, -1.176)
H19: at (-0.611, 1.206, -2.303)
H20: at (0.001, 2.424, -1.198)
H21: at (-1.918, 0.161, -0.474)
H22: at (-2.209, 1.889, -0.271)
H23: at (-0.719, 2.006, 1.596)
H24: at (-2.370, 0.173, 2.154)
H25: at (-1.198, -0.994, 1.574)
H26: at (-0.896, 0.783, 3.877)
H27: at (0.298, -0.140, 3.295)

Bonds of each atom but hydrogen, with their lengths:
C1: N2 1.458, H12 1.101, H13 1.086, H14 1.088
N2: C1 1.458, C3 1.455, C4 1.465
C3: N2 1.455, H15 1.088, H16 1.100, H17 1.087
C4: N2 1.465, C5 1.525, C10 1.531, H18 1.099
C5: C4 1.525, C6 1.533, H19 1.087, H20 1.092
C6: C5 1.533, C7 1.532, H21 1.091, H22 1.088
C7: C6 1.532, C8 1.535, C10 1.524, H23 1.094
C8: C7 1.535, N9 1.454, H24 1.093, H25 1.091
N9: C8 1.454, H26 1.013, H27 1.012
C10: C4 1.531, C7 1.524, O11 1.209
O11: C10 1.209

Double bond: C10=O11

C7 [C@@H]: H23, C8, C10 clockwise seen from C6

# C#CC/N=C(/CC(C)C)OC

C1: at (1.382, 2.122, 3.291)
C2: at (1.581, 2.109, 2.102)
C3: at (1.794, 2.098, 0.652)
N4: at (0.747, 1.350, -0.042)
C5: at (0.839, 0.086, -0.032)
C6: at (-0.174, -0.781, -0.722)
C7: at (-1.410, -0.040, -1.225)
C8: at (-2.180, -0.932, -2.190)
C9: at (-2.299, 0.389, -0.065)
O10: at (1.889, -0.516, 0.590)
C11: at (1.977, -1.934, 0.621)
H12: at (1.207, 2.131, 4.337)
H13: at (1.764, 3.122, 0.287)
H14: at (2.786, 1.691, 0.445)
H15: at (0.327, -1.278, -1.559)
H16: at (-0.490, -1.579, -0.043)
H17: at (-1.073, 0.854, -1.751)
H18: at (-3.070, -0.423, -2.561)
H19: at (-2.506, -1.849, -1.693)
H20: at (-1.571, -1.215, -3.048)
H21: at (-2.650, -0.486, 0.487)
H22: at (-1.762, 1.041, 0.619)
H23: at (-3.177, 0.923, -0.431)
H24: at (1.166, -2.370, 1.201)
H25: at (2.921, -2.154, 1.108)
H26: at (1.982, -2.359, -0.382)

Bonds of each atom but hydrogen, with their lengths:
C1: C2 1.206, H12 1.061
C2: C1 1.206, C3 1.466
C3: C2 1.466, N4 1.462, H13 1.088, H14 1.092
N4: C3 1.462, C5 1.267
C5: N4 1.267, C6 1.501, O10 1.361
C6: C5 1.501, C7 1.526, H15 1.095, H16 1.094
C7: C6 1.526, C8 1.523, C9 1.523, H17 1.091
C8: C7 1.523, H18 1.090, H19 1.093, H20 1.090
C9: C7 1.523, H21 1.092, H22 1.087, H23 1.091
O10: C5 1.361, C11 1.421
C11: O10 1.421, H24 1.088, H25 1.085, H26 1.089

Double bond: N4=C5
Triple bond: C1#C2

N4=C5 Z: C3 and O10 on the same side

# COC(=O)[C@H]1CC[C@H](C(C)C)C1

C1: at (-1.798, 4.223, 0.780)
O2: at (-0.910, 3.455, -0.039)
C3: at (-1.111, 2.126, 0.014)
O4: at (-1.980, 1.618, 0.677)
C5: at (-0.083, 1.397, -0.808)
C6: at (1.271, 1.381, -0.036)
C7: at (1.690, -0.090, 0.006)
C8: at (0.367, -0.858, 0.004)
C9: at (0.495, -2.349, -0.289)
C10: at (-0.874, -3.020, -0.352)
C11: at (1.373, -3.046, 0.745)
C12: at (-0.451, -0.077, -1.028)
H13: at (-2.827, 4.073, 0.466)
H14: at (-1.502, 5.256, 0.641)
H15: at (-1.700, 3.931, 1.822)
H16: at (0.025, 1.936, -1.749)
H17: at (1.124, 1.752, 0.980)
H18: at (2.010, 2.025, -0.506)
H19: at (2.253, -0.354, -0.894)
H20: at (2.319, -0.310, 0.867)
H21: at (-0.111, -0.736, 0.984)
H22: at (0.972, -2.449, -1.272)
H23: at (-0.771, -4.091, -0.529)
H24: at (-1.490, -2.606, -1.148)
H25: at (-1.407, -2.886, 0.591)
H26: at (1.433, -4.115, 0.546)
H27: at (2.388, -2.649, 0.748)
H28: at (0.956, -2.915, 1.746)
H29: at (-1.522, -0.238, -0.936)
H30: at (-0.141, -0.384, -2.030)

Bonds of each atom but hydrogen, with their lengths:
C1: O2 1.431, H13 1.086, H14 1.084, H15 1.087
O2: C1 1.431, C3 1.345
C3: O2 1.345, O4 1.205, C5 1.505
O4: C3 1.205
C5: C3 1.505, C6 1.559, C12 1.535, H16 1.090
C6: C5 1.559, C7 1.530, H17 1.092, H18 1.087
C7: C6 1.530, C8 1.530, H19 1.094, H20 1.089
C8: C7 1.530, C9 1.525, C12 1.531, H21 1.097
C9: C8 1.525, C10 1.526, C11 1.525, H22 1.097
C10: C9 1.526, H23 1.090, H24 1.088, H25 1.091
C11: C9 1.525, H26 1.089, H27 1.090, H28 1.092
C12: C5 1.535, C8 1.531, H29 1.087, H30 1.093

Double bond: C3=O4

C8 [C@H]: H21, C9, C12 anticlockwise seen from C7

# C#C/C=C/C=N/N

C1: at (-2.828, -1.876, -1.904)
C2: at (-2.112, -1.082, -1.341)
C3: at (-1.293, -0.126, -0.681)
C4: at (-0.064, -0.405, -0.208)
C5: at (0.748, 0.582, 0.462)
N6: at (1.911, 0.262, 0.902)
N7: at (2.653, 1.268, 1.466)
H8: at (-3.448, -2.581, -2.398)
H9: at (-1.700, 0.871, -0.565)
H10: at (0.359, -1.395, -0.316)
H11: at (0.351, 1.594, 0.577)
H12: at (3.317, 0.879, 2.114)
H13: at (2.105, 2.008, 1.889)

Bonds of each atom but hydrogen, with their lengths:
C1: C2 1.208, H8 1.061
C2: C1 1.208, C3 1.421
C3: C2 1.421, C4 1.346, H9 1.083
C4: C3 1.346, C5 1.443, H10 1.082
C5: C4 1.443, N6 1.284, H11 1.093
N6: C5 1.284, N7 1.371
N7: N6 1.371, H12 1.006, H13 1.013

Double bonds: C3=C4, C5=N6
Triple bond: C1#C2

C3=C4 E: C2 and C5 on opposite sides
C5=N6 E: C4 and N7 on opposite sides

# CSC/C=C\P(C)(C)=O

C1: at (0.075, -2.786, 0.321)
S2: at (0.605, -2.965, -1.391)
C3: at (0.292, -1.273, -1.968)
C4: at (1.259, -0.328, -1.336)
C5: at (0.992, 0.595, -0.402)
P6: at (-0.607, 0.970, 0.319)
C7: at (-0.294, 0.922, 2.093)
C8: at (-0.854, 2.717, -0.043)
O9: at (-1.729, 0.108, -0.108)
H10: at (0.762, -2.147, 0.875)
H11: at (0.085, -3.782, 0.758)
H12: at (-0.929, -2.371, 0.361)
H13: at (0.456, -1.311, -3.045)
H14: at (-0.739, -1.007, -1.759)
H15: at (2.290, -0.449, -1.653)
H16: at (1.819, 1.190, -0.023)
H17: at (-1.196, 1.247, 2.612)
H18: at (0.538, 1.567, 2.372)
H19: at (-0.072, -0.104, 2.385)
H20: at (-1.017, 2.830, -1.113)
H21: at (-1.740, 3.063, 0.487)
H22: at (0.006, 3.313, 0.257)

Bonds of each atom but hydrogen, with their lengths:
C1: S2 1.801, H10 1.090, H11 1.088, H12 1.087
S2: C1 1.801, C3 1.815
C3: S2 1.815, C4 1.492, H13 1.090, H14 1.085
C4: C3 1.492, C5 1.340, H15 1.085
C5: C4 1.340, P6 1.794, H16 1.087
P6: C5 1.794, C7 1.802, C8 1.801, O9 1.478
C7: P6 1.802, H17 1.090, H18 1.089, H19 1.090
C8: P6 1.801, H20 1.088, H21 1.089, H22 1.088
O9: P6 1.478

Double bonds: C4=C5, P6=O9

C4=C5 Z: C3 and P6 on the same side